Heats of reaction, calculated (gas phase, 298.15 K, ±2 kJ/mol):

reaction: ΔH (kJ/mol), ΔG (kJ/mol)
OC=C(O)CO + methane (C) ⇌ CC(O)=CO + methanol (CO): 26, 17
OC=C(O)CO + chlorine (ClCl) ⇌ OC=C(O)C(O)Cl + hydrogen chloride (Cl): -133, -130
OC=C(O)CO + water (O) ⇌ OCC(O)(O)CO: -70, -19
OC=C(O)CO ⇌ O=CC(O)=CO + hydrogen ([H][H]): 42, 7
OC=C(O)CO + hydrogen chloride (Cl) ⇌ OCC(O)C(O)Cl: -55, -7
OC=C(O)CO + methane (C) ⇌ ethanol (CCO) + OC=CO: 36, 25
OC=C(O)CO + hydrogen bromide (Br) ⇌ OCC(O)C(O)Br: -64, -18
OC=C(O)CO + hydrogen bromide (Br) ⇌ OCC(O)(Br)CO: -73, -26
OCC=C(O)CC1CO1 + hydrogen bromide (Br) ⇌ OCC(Br)C(O)CC1CO1: -58, -9
OCC=C(O)CC1CO1 + methane (C) ⇌ CC=C(O)CC1CO1 + methanol (CO): 23, 15
OCC=C(O)CC1CO1 + hydrogen chloride (Cl) ⇌ OCC(Cl)C(O)CC1CO1: -48, -2
OCC=C(O)CC1CO1 + hydrogen ([H][H]) ⇌ OCCC(O)CC1CO1: -107, -68
OCC=C(O)CC1CO1 + bromine (BrBr) ⇌ OCC(Br)C(O)(Br)CC1CO1: -118, -66
OCC=C(O)CC1CO1 + water (O) ⇌ OCC=C(O)CC(O)CO: -100, -55
OCC=C(O)CC1CO1 + hydrogen bromide (Br) ⇌ OCCC(O)(Br)CC1CO1: -76, -29
OCC=C(O)CC1CO1 + 1,3-butadiene (C=CC=C) ⇌ OCC1CC=CCC1(O)CC1CO1: -156, -90
OCCC=C(O)CS + chlorine (ClCl) ⇌ OCCC=C(O)C(S)Cl + hydrogen chloride (Cl): -102, -99
OCCC=C(O)CS + chlorine (ClCl) ⇌ OCC(Cl)C=C(O)CS + hydrogen chloride (Cl): -129, -124
OCCC=C(O)CS + hydrogen chloride (Cl) ⇌ OCCC(Cl)C(O)CS: -37, 7
OCCC=C(O)CS + hydrogen ([H][H]) ⇌ OCCCC(O)CS: -98, -57
OCCC=C(O)CS + hydrogen bromide (Br) ⇌ OCCCC(O)(Br)CS: -66, -15
OCCC=C(O)CS ⇌ O=CCC=C(O)CS + hydrogen ([H][H]): 76, 41
OCCC=C(O)CS + hydrogen bromide (Br) ⇌ OCCC(Br)C(O)CS: -42, 3
OCCC=C(O)CS + methane (C) ⇌ C=C(O)CS + 1-propanol (CCCO): 30, 20